Calculated conformers of N#C[C@@H]1C[C@@H](C(=O)Nc2cnnnc2)[C@@H](F)[C@](Cl)(C(F)(F)F)[C@@H]1Cl (gas phase, atoms numbered as in the SMILES, hydrogens last, machine-learned potential, ±0.004 eV)

conformer: shape | ΔE (eV)
1: C4-C5-C6-O7 -4°; C5-C6-N8-C9 -177°; C6-N8-C9-C10 -11°; C15-C17-C19-F20 77°; C2 on C3 equatorial; C6 on C5 axial; F16 on C15 equatorial; Cl18 on C17 axial; C19 on C17 equatorial; Cl24 on C23 axial | 0.000
2: C4-C5-C6-O7 15°; C5-C6-N8-C9 -177°; C6-N8-C9-C10 3°; C15-C17-C19-F20 -72°; C2 on C3 axial; C6 on C5 equatorial; F16 on C15 axial; Cl18 on C17 equatorial; C19 on C17 axial; Cl24 on C23 equatorial | 0.319
3: C4-C5-C6-O7 -88°; C5-C6-N8-C9 -177°; C6-N8-C9-C10 -3°; C15-C17-C19-F20 46°; C2 on C3 axial; C6 on C5 equatorial; F16 on C15 axial; Cl18 on C17 equatorial; C19 on C17 axial; Cl24 on C23 equatorial | 0.327